Distorted molecules, calculated positions (Å) and forces (eV/Å, ±0.009). Atoms in the order of the SMILES, hydrogens last

## CP(C)[C@H]1C=C(F)C1

Energy above the relaxed shape: 0.707 eV

18
positions, forces
C -0.819 -1.987 -0.831 -1.323 0.747 -0.067
P -0.443 -0.203 -1.035 0.445 0.435 -0.841
C -2.018 0.605 -0.588 0.429 -1.231 0.365
C 0.540 0.083 0.471 -4.143 1.032 2.093
C 1.890 -0.429 0.482 2.916 1.836 1.516
C 2.375 0.850 0.684 -0.057 -1.491 -0.819
F 3.624 1.327 0.811 -0.569 -0.134 0.024
C 1.066 1.616 0.645 0.749 -2.182 1.792
H -1.297 -2.160 0.137 0.122 -0.166 -0.014
H -1.548 -2.260 -1.627 0.734 -0.098 0.455
H 0.112 -2.516 -0.903 0.242 -0.485 -0.188
H -1.940 1.654 -0.484 0.213 1.071 -0.042
H -2.443 0.190 0.302 -0.110 -0.209 0.936
H -2.718 0.355 -1.338 -0.769 0.030 -1.112
H -0.184 -0.140 1.402 1.646 0.079 -1.618
H 2.369 -1.402 0.611 -0.399 0.324 -0.419
H 0.893 2.211 -0.219 -0.136 0.804 -0.447
H 0.824 2.060 1.667 0.011 -0.362 -1.614

## N#CC=C=CC1CCC1

Energy above the relaxed shape: 0.606 eV

18
positions, forces
N 3.879 3.137 -0.323 -0.032 -0.024 0.031
C 3.208 2.509 0.382 0.039 0.029 -0.037
C 2.407 1.730 1.277 -0.017 -0.003 0.004
C 1.207 1.309 0.942 0.009 -0.011 -0.014
C 0.026 0.872 0.602 -0.097 -0.038 -0.019
C -0.223 -0.434 -0.079 -0.459 -0.630 -0.370
C -1.277 -1.393 0.527 -0.983 -0.088 -0.567
C -1.820 -1.782 -0.938 9.866 1.244 1.737
C -1.064 -0.432 -1.380 -1.034 -0.417 0.065
H 2.830 1.503 2.246 0.002 -0.001 0.005
H -0.836 1.496 0.819 0.011 -0.005 -0.001
H 0.717 -0.959 -0.239 0.010 0.007 0.004
H -2.063 -0.827 1.028 0.091 0.074 0.177
H -0.923 -2.179 1.188 -0.036 -0.061 -0.059
H -2.750 -1.922 -1.112 -6.101 -0.850 -1.110
H -1.126 -2.616 -1.280 -1.331 0.685 0.193
H -1.795 0.376 -1.360 0.112 0.174 -0.025
H -0.527 -0.407 -2.324 -0.051 -0.083 -0.014